# Computed electron affinities of radicals (isolated molecules, 298.15 K, ±0.6 kcal/mol)

radical: anion; electron affinity (kcal/mol)
- [NH]C1CC(Cc2ccccc2)CCC1=O: [NH-]C1CC(Cc2ccccc2)CCC1=O; 34.1
- N[C]1CC(Cc2ccccc2)CCC1=O: N[C-]1CC(Cc2ccccc2)CCC1=O; 24.7
- NC1CC(Cc2ccccc2)C[CH]C1=O: NC1CC(Cc2ccccc2)C[CH-]C1=O; 43.2
- [CH2]C(=O)CC(F)(F)F: [CH2-]C(=O)CC(F)(F)F; 52.0
- CC(=O)[CH]C(F)(F)F: CC(=O)[CH-]C(F)(F)F; 62.5
- [CH2]C(=O)Nc1cccc(OCC(C)(C)C)c1: [CH2-]C(=O)Nc1cccc(OCC(C)(C)C)c1; 45.9
- CC(=O)[N]c1cccc(OCC(C)(C)C)c1: CC(=O)[N-]c1cccc(OCC(C)(C)C)c1; 62.2
- [CH2]C(=O)C1CCC(C(C)(C)C)CC1: [CH2-]C(=O)C1CCC(C(C)(C)C)CC1; 44.3
- CC(=O)[C]1CCC(C(C)(C)C)CC1: CC(=O)[C-]1CCC(C(C)(C)C)CC1; 35.2